**Bonds broken and formed, computed (isolated molecules, 298.15 K, bond dissociation enthalpies in kJ/mol, machine-learned potential, ±2 kJ/mol)**

CC=CC(=O)CC(C)=O + chlorine (ClCl) → CC(=O)CCl + CC=CC(=O)Cl; broken C-C in CC=CC(=O)CC(C)=O 323.5, Cl-Cl in chlorine (ClCl) 242.0; formed C-Cl in CC(=O)CCl 318.9, C-Cl in CC=CC(=O)Cl 349.8; ΔH 565.5 - 668.7 = -103.2 kJ/mol